Computed conformers (isolated molecules, atoms numbered as in the SMILES, hydrogens last, from a machine-learned potential, ±0.1 kcal/mol):

O=C1N[C@H](C(F)F)[C@H]1CCO

| conformer | shape | energy above the lowest (kcal/mol) |
| --- | --- | --- |
| 1 | N3-C4-C5-F6 -52°; C4-C8-C9-C10 168°; C8-C9-C10-O11 -75°; C9-C10-O11-H20 62°; hydrogen bond O11-H···O1 1.95 Å | 0.00 |
| 2 | N3-C4-C5-F6 -175°; C4-C8-C9-C10 172°; C8-C9-C10-O11 64°; C9-C10-O11-H20 -170° | 1.15 |
| 3 | N3-C4-C5-F6 70°; C4-C8-C9-C10 69°; C8-C9-C10-O11 -61°; C9-C10-O11-H20 175° | 1.34 |
| 4 | N3-C4-C5-F6 69°; C4-C8-C9-C10 71°; C8-C9-C10-O11 83°; C9-C10-O11-H20 -59°; hydrogen bond O11-H···O1 2.03 Å | 1.49 |
| 5 | N3-C4-C5-F6 -175°; C4-C8-C9-C10 35°; C8-C9-C10-O11 45°; C9-C10-O11-H20 54° | 2.12 |

C=C(C)CC(=O)/N=C/c1ccc(OC)cc1

| conformer | shape | energy above the lowest (kcal/mol) |
| --- | --- | --- |
| 1 | C1-C2-C4-C5 113°; C2-C4-C5-O6 3°; C4-C5-N7-C8 142°; N7-C8-C9-C10 0°; C11-C12-O13-C14 -179° | 0.00 |
| 2 | C1-C2-C4-C5 -106°; C2-C4-C5-O6 -93°; C4-C5-N7-C8 -129°; N7-C8-C9-C10 -179°; C11-C12-O13-C14 0° | 0.14 |
| 3 | C1-C2-C4-C5 113°; C2-C4-C5-O6 3°; C4-C5-N7-C8 143°; N7-C8-C9-C10 -180°; C11-C12-O13-C14 -180° | 0.17 |
| 4 | C1-C2-C4-C5 -111°; C2-C4-C5-O6 -87°; C4-C5-N7-C8 144°; N7-C8-C9-C10 -1°; C11-C12-O13-C14 -1° | 0.56 |

C=C(C)CC(=O)/N=C\c1ccc(OC)cc1

| conformer | shape | energy above the lowest (kcal/mol) |
| --- | --- | --- |
| 1 | C1-C2-C4-C5 -107°; C2-C4-C5-O6 -14°; C4-C5-N7-C8 -87°; N7-C8-C9-C10 -10°; C11-C12-O13-C14 -179° | 0.00 |
| 2 | C1-C2-C4-C5 -107°; C2-C4-C5-O6 -13°; C4-C5-N7-C8 -89°; N7-C8-C9-C10 -8°; C11-C12-O13-C14 -179° | 0.01 |
| 3 | C1-C2-C4-C5 -103°; C2-C4-C5-O6 -95°; C4-C5-N7-C8 -97°; N7-C8-C9-C10 -29°; C11-C12-O13-C14 0° | 0.17 |
| 4 | C1-C2-C4-C5 -115°; C2-C4-C5-O6 7°; C4-C5-N7-C8 86°; N7-C8-C9-C10 -161°; C11-C12-O13-C14 0° | 0.43 |

CC(C)(C)c1cccnc1CCl

| conformer | shape | energy above the lowest (kcal/mol) |
| --- | --- | --- |
| 1 | C1-C2-C5-C6 124°; N9-C10-C11-Cl12 -80° | 0.00 |
| 2 | C1-C2-C5-C6 -40°; N9-C10-C11-Cl12 -104° | 1.09 |

CCO[C@]1(C)CCNC[C@@H](NC(=O)c2ccccc2S)C1

| conformer | shape | energy above the lowest (kcal/mol) |
| --- | --- | --- |
| 1 | C1-C2-O3-C4 -179°; C2-O3-C4-C5 68°; C9-C10-N11-C12 -78°; C10-N11-C12-O13 3°; N11-C12-C14-C15 -39° | 0.00 |
| 2 | C1-C2-O3-C4 -172°; C2-O3-C4-C5 -54°; C9-C10-N11-C12 -146°; C10-N11-C12-O13 -7°; N11-C12-C14-C15 -145° | 0.41 |
| 3 | C1-C2-O3-C4 -171°; C2-O3-C4-C5 -170°; C9-C10-N11-C12 -150°; C10-N11-C12-O13 4°; N11-C12-C14-C15 -38° | 0.60 |
| 4 | C1-C2-O3-C4 171°; C2-O3-C4-C5 180°; C9-C10-N11-C12 -152°; C10-N11-C12-O13 5°; N11-C12-C14-C15 -38° | 0.71 |
| 5 | C1-C2-O3-C4 179°; C2-O3-C4-C5 -176°; C9-C10-N11-C12 -74°; C10-N11-C12-O13 3°; N11-C12-C14-C15 -42° | 1.18 |

F/C=C\C=C/Br

| conformer | shape | energy above the lowest (kcal/mol) |
| --- | --- | --- |
| 1 | C2-C3-C4-C5 180° | 0.00 |
| 2 | C2-C3-C4-C5 52° | 4.85 |